**Enthalpies of isomers (computed, gas phase, 298.15 K)**

C9H15F3 (±0.01 eV)

isomer,ΔH relative to the lowest isomer listed (eV)
CC[C@H]1CC[C@@H](C(F)(F)F)CC1,0.072
CC[C@H]1CC[C@H](C(F)(F)F)CC1,0.000

C10H15BrOS (±0.01 eV)

isomer,ΔH relative to the lowest isomer listed (eV)
C#C[C@@H]1CC[C@@H](Br)O[C@@H]1SC(C)C,0.000
C#C[C@@H]1CC[C@@H](Br)O[C@H]1SC(C)C,0.170
C#C[C@@H]1CC[C@H](Br)O[C@@H]1SC(C)C,0.186
C#C[C@@H]1CC[C@H](Br)O[C@H]1SC(C)C,0.013

C7H10O4S (±0.02 eV)

isomer,ΔH relative to the lowest isomer listed (eV)
CC#CCC(=O)OCS(C)(=O)=O,0.000
C=C[C@@H](C=O)O/C=C/S(C)(=O)=O,0.458

C6H10N2OS (±0.02 eV)

isomer,ΔH relative to the lowest isomer listed (eV)
CSC[C@@H](C#N)NC(C)=O,0.000
CN(C)CC(=O)SCC#N,0.852
S=C(NC1CC1)N[C@@H]1CO1,2.073